# Reaction enthalpies from bond strengths (computed, isolated molecules, 298.15 K, bond dissociation enthalpies in kcal/mol, from a machine-learned potential, ±0.5 kcal/mol)

O=C(CCl)OCO + C (methane) -> CCO (ethanol) + O=C(O)CCl: ΔH 1.3 kcal/mol
  broken: C-O in O=C(CCl)OCO 93.6, C-H in C (methane) 104.7
  formed: C-C in CCO (ethanol) 87.0, O-H in O=C(O)CCl 110.0

O=CCNCCO + Cl (hydrogen chloride) -> O=CCNCC(O)Cl + [H][H] (hydrogen): ΔH 11.0 kcal/mol
  broken: C-H in O=CCNCCO 93.8, Cl-H in Cl (hydrogen chloride) 103.0
  formed: C-Cl in O=CCNCC(O)Cl 81.7, H-H in [H][H] (hydrogen) 104.1

OB(O)c1ccnnn1 + Cl (hydrogen chloride) -> OB(O)c1cc(Cl)nnn1 + [H][H] (hydrogen): ΔH 14.6 kcal/mol
  broken: C-H in OB(O)c1ccnnn1 99.6, Cl-H in Cl (hydrogen chloride) 103.0
  formed: C-Cl in OB(O)c1cc(Cl)nnn1 83.9, H-H in [H][H] (hydrogen) 104.1

CC(=O)S(C)=O + ClCl (chlorine) -> CC(=O)S(=O)CCl + Cl (hydrogen chloride): ΔH -24.7 kcal/mol
  broken: C-H in CC(=O)S(C)=O 100.2, Cl-Cl in ClCl (chlorine) 57.8
  formed: C-Cl in CC(=O)S(=O)CCl 79.7, H-Cl in Cl (hydrogen chloride) 103.0

[SiH3]OCCCl + BrBr (bromine) -> ClCBr + [SiH3]OCBr: ΔH 1.6 kcal/mol
  broken: C-C in [SiH3]OCCCl 86.0, Br-Br in BrBr (bromine) 46.0
  formed: C-Br in ClCBr 64.6, C-Br in [SiH3]OCBr 65.8

NC(=O)c1nn[nH]n1 + CCl (chloromethane) -> CNC(=O)c1nn[nH]n1 + Cl (hydrogen chloride): ΔH -2.5 kcal/mol
  broken: N-H in NC(=O)c1nn[nH]n1 116.3, C-Cl in CCl (chloromethane) 83.6
  formed: N-C in CNC(=O)c1nn[nH]n1 99.4, H-Cl in Cl (hydrogen chloride) 103.0